## Conformers of C1NC[C@@H]2[C@@H]3CCOCC[C@H]3CO[C@H]2N1, computed (isolated molecules, atoms numbered as in the SMILES, hydrogens last, machine-learned potential, ±0.1 kcal/mol)

conformer	shape	energy above the lowest (kcal/mol)
1	differs in other angles	0.00
2	differs in other angles	2.86
3	differs in other angles	2.98
4	differs in other angles	5.14
5	differs in other angles	5.44